Reaction thermochemistry (computed, gas phase, 298.15 K, ±2 kJ/mol)

reaction                                                                    ΔH (kJ/mol)  Gibbs energy of reaction (kJ/mol)
COCC(C)(C)C#N + methane, C → CC(C)(C)C#N + dimethyl ether, COC              20.8         17.8
COCC(C)(C)C#N + chlorine, ClCl → COC(Cl)C(C)(C)C#N + hydrogen chloride, Cl  -136.7       -132.7
COCC(C)(C)C#N + chlorine, ClCl → CC(C)(C#N)COCCl + hydrogen chloride, Cl    -131.9       -128.7
COCC(C)(C)C#N + methane, C → acetonitrile, CC#N + COCC(C)C                  13.2         7.3